# Tautomers (computed, gas phase, 298.15 K, from a machine-learned potential, ±0.3 kcal/mol)

| tautomer A | tautomer B | ΔH (A to B) (kcal/mol) | ΔG (A to B) (kcal/mol) | B at equilibrium (%) |
| --- | --- | --- | --- | --- |
| CSCC(O)=NCC#N | CSCC(=O)NCC#N | -12.0 | -12.4 | >99 |
| CSC=C(O)NCC#N | CSCC(=O)NCC#N | -19.4 | -19.5 | >99 |
| CN=c1[nH]nn[nH]1 | CNc1nnn[nH]1 | -11.0 | -10.3 | >99 |
| CNc1nn[nH]n1 | CNc1nnn[nH]1 | 2.5 | 2.3 | 2 |
| O=CN1CCC=C1O | O=CN1CCCC1=O | -23.5 | -22.7 | >99 |
| OC(=CF)CS | O=C(CF)CS | -10.4 | -11.0 | >99 |
| OC(=CS)CF | O=C(CF)CS | -5.2 | -5.8 | >99 |
| OC(C=S)CF | O=C(CF)CS | -10.8 | -11.6 | >99 |